**Electron affinities of radicals, calculated (isolated molecules, 298.15 K, from a machine-learned potential, ±2 kJ/mol)**

radical	anion	electron affinity (kJ/mol)
COC(=O)[CH]OC(=O)NCN	COC(=O)[CH-]OC(=O)NCN	165.0
COC(=O)COC(=O)[N]CN	COC(=O)COC(=O)[N-]CN	294.9
COC(=O)COC(=O)NC[NH]	COC(=O)COC(=O)NC[NH-]	147.5